Enthalpies of isomers (calculated, gas phase, 298.15 K, machine-learned potential, ±1 kJ/mol)

**C5H7N3O4**

isomer: enthalpy above the lowest of these (kJ/mol)
CC(=O)N[C@@H]1NC(=O)[C@@H]1[N+](=O)[O-]: 0
CC(=O)N[C@@H]1NC(=O)[C@H]1[N+](=O)[O-]: 9

**C13H21F2N3O4S**

C[C@@H]1C[C@@]1([N+](=O)[O-])C(F)(F)S(=O)(=O)NC[C@]12CCNC[C@H]1CC2: 0
C[C@@H]1C[C@@]1([N+](=O)[O-])C(F)(F)S(=O)(=O)NC[C@@]12CCNC[C@@H]1CC2: 6
C[C@@H]1C[C@]1([N+](=O)[O-])C(F)(F)S(=O)(=O)NC[C@@]12CCNC[C@@H]1CC2: 12
C[C@@H]1C[C@@]1([N+](=O)[O-])C(F)(F)S(=O)(=O)NC[C@]12CCNC[C@@H]1CC2: 34

**C10H8ClNO2**

O=[N+]([O-])/C=C/C=C/c1ccc(Cl)cc1: 0
O=[N+]([O-])/C=C\C=C\c1ccc(Cl)cc1: 7
O=[N+]([O-])/C=C/C=C\c1ccc(Cl)cc1: 11
O=[N+]([O-])/C=C\C=C/c1ccc(Cl)cc1: 20